Calculated electron affinities of radicals (gas phase, 298.15 K, machine-learned potential, ±0.019 eV)

| radical | anion | electron affinity (eV) |
| --- | --- | --- |
| COC[CH]C(=O)F | COC[CH-]C(=O)F | 2.372 |